Computed isomers (isolated molecules, 298.15 K):

C7H6BrF5N2O5 (±0.3 kcal/mol):

isomer	ΔH relative to the lowest isomer listed (kcal/mol)
O=C([C@@H](CBr)OC(F)(F)F)N1[C@@H](F)O[C@H]([N+](=O)[O-])[C@@H]1F	2.6
O=C([C@@H](CBr)OC(F)(F)F)N1[C@H](F)O[C@@H]([N+](=O)[O-])[C@H]1F	2.0
O=C([C@@H](CBr)OC(F)(F)F)N1[C@H](F)O[C@H]([N+](=O)[O-])[C@@H]1F	1.8
O=C([C@@H](CBr)OC(F)(F)F)N1[C@@H](F)O[C@@H]([N+](=O)[O-])[C@@H]1F	0.0

C9H13NO3 (±0.2 kcal/mol):

isomer	ΔH relative to the lowest isomer listed (kcal/mol)
NC[C@@H](O)[C@H](O)Oc1ccccc1	0.6
NC[C@@H](O)[C@@H](O)Oc1ccccc1	0.0

C12H14N2O (±0.7 kcal/mol):

isomer	ΔH relative to the lowest isomer listed (kcal/mol)
C#Cc1cccc(NC(=O)CN(C)C)c1	45.3
N#C[C@@](O)(Cc1ccc(N)cc1)C1CC1	30.3
CN(C)C/C(O)=C/c1ccc(C#N)cc1	28.2
CO/C(Cc1ccc(C)cc1)=N/CC#N	25.8
CN(C)c1nc(Cc2ccccc2)co1	20.2
CC(=O)N/C=C\C=N\c1ccc(C)cc1	7.8
CC(C)[C@@H](C#N)NC(=O)c1ccccc1	0.9
CCCNC(=O)Cc1ccc(C#N)cc1	0.0

C11H14ClF (±0.6 kcal/mol):

isomer	ΔH relative to the lowest isomer listed (kcal/mol)
FC[C@@H](CCCl)Cc1ccccc1	4.3
FCCC[C@@H](Cl)Cc1ccccc1	2.9
CC(C)[C@@H](Cl)Cc1ccc(F)cc1	0.1
CC[C@@H](Cl)CCc1ccc(F)cc1	0.0

C14H16S (±0.7 kcal/mol):

isomer	ΔH relative to the lowest isomer listed (kcal/mol)
c1ccc(CCCCc2cccs2)cc1	13.7
CSc1cccc2ccc(C(C)C)cc12	2.6
CC(C)(C)c1ccc2cccc(S)c2c1	0.0

C12H15NOS (±0.7 kcal/mol):

isomer	ΔH relative to the lowest isomer listed (kcal/mol)
C=C[C@@H](S/C=C/OC)c1ccc(N)cc1	3.5
C=C(CO/C=C\c1ccc(N)cc1)SC	0.0

C6H5ClO2 (±0.19 kcal/mol):

isomer	ΔH relative to the lowest isomer listed (kcal/mol)
C#CCOC(=O)/C=C\Cl	2.9
C#CCOC(=O)/C=C/Cl	0.0

C13H13F3O (±0.3 kcal/mol):

isomer	ΔH relative to the lowest isomer listed (kcal/mol)
CC/C=C\[C@@H](C=O)c1ccc(C(F)(F)F)cc1	0.4
CC/C=C/[C@@H](C=O)c1ccc(C(F)(F)F)cc1	0.0